# Computed conformers (gas phase, atoms numbered as in the SMILES, hydrogens last, ±0.4 kJ/mol)

## C=CCCOCOCC(F)(F)F

| conformer | shape | energy above the lowest (kJ/mol) |
| --- | --- | --- |
| 1 | C1-C2-C3-C4 -116°; C2-C3-C4-O5 -180°; C3-C4-O5-C6 174°; C4-O5-C6-O7 65°; O5-C6-O7-C8 65° | 0.0 |
| 2 | C1-C2-C3-C4 -121°; C2-C3-C4-O5 65°; C3-C4-O5-C6 -177°; C4-O5-C6-O7 -67°; O5-C6-O7-C8 -64° | 1.0 |
| 3 | C1-C2-C3-C4 0°; C2-C3-C4-O5 178°; C3-C4-O5-C6 180°; C4-O5-C6-O7 -69°; O5-C6-O7-C8 -64° | 1.7 |
| 4 | C1-C2-C3-C4 -116°; C2-C3-C4-O5 -174°; C3-C4-O5-C6 -87°; C4-O5-C6-O7 -72°; O5-C6-O7-C8 -64° | 3.8 |
| 5 | C1-C2-C3-C4 -121°; C2-C3-C4-O5 -65°; C3-C4-O5-C6 -177°; C4-O5-C6-O7 -69°; O5-C6-O7-C8 -83° | 6.1 |

## C=CCCOCOCCC(C)=O

| conformer | shape | energy above the lowest (kJ/mol) |
| --- | --- | --- |
| 1 | C1-C2-C3-C4 120°; C2-C3-C4-O5 64°; C3-C4-O5-C6 -174°; C4-O5-C6-O7 -66°; O5-C6-O7-C8 -66° | 0.0 |
| 2 | C1-C2-C3-C4 -12°; C2-C3-C4-O5 -77°; C3-C4-O5-C6 173°; C4-O5-C6-O7 -81°; O5-C6-O7-C8 -88° | 2.8 |
| 3 | C1-C2-C3-C4 -115°; C2-C3-C4-O5 -178°; C3-C4-O5-C6 84°; C4-O5-C6-O7 65°; O5-C6-O7-C8 62° | 3.8 |
| 4 | C1-C2-C3-C4 115°; C2-C3-C4-O5 179°; C3-C4-O5-C6 -83°; C4-O5-C6-O7 -68°; O5-C6-O7-C8 -65° | 4.9 |
| 5 | C1-C2-C3-C4 120°; C2-C3-C4-O5 64°; C3-C4-O5-C6 -178°; C4-O5-C6-O7 66°; O5-C6-O7-C8 66° | 6.6 |

## C=CCCOCOCCN

| conformer | shape | energy above the lowest (kJ/mol) |
| --- | --- | --- |
| 1 | C1-C2-C3-C4 -120°; C2-C3-C4-O5 -63°; C3-C4-O5-C6 175°; C4-O5-C6-O7 66°; O5-C6-O7-C8 66° | 0.0 |
| 2 | C1-C2-C3-C4 119°; C2-C3-C4-O5 -68°; C3-C4-O5-C6 169°; C4-O5-C6-O7 -68°; O5-C6-O7-C8 -65° | 1.8 |
| 3 | C1-C2-C3-C4 -114°; C2-C3-C4-O5 -173°; C3-C4-O5-C6 -92°; C4-O5-C6-O7 71°; O5-C6-O7-C8 68° | 4.7 |
| 4 | C1-C2-C3-C4 -114°; C2-C3-C4-O5 -177°; C3-C4-O5-C6 -162°; C4-O5-C6-O7 70°; O5-C6-O7-C8 75° | 5.7 |
| 5 | C1-C2-C3-C4 -115°; C2-C3-C4-O5 -177°; C3-C4-O5-C6 -92°; C4-O5-C6-O7 -73°; O5-C6-O7-C8 -76° | 11.1 |

## C=CCCOCOCN(C)C

| conformer | shape | energy above the lowest (kJ/mol) |
| --- | --- | --- |
| 1 | C1-C2-C3-C4 -117°; C2-C3-C4-O5 -177°; C3-C4-O5-C6 -180°; C4-O5-C6-O7 65°; O5-C6-O7-C8 68° | 0.0 |
| 2 | C1-C2-C3-C4 1°; C2-C3-C4-O5 -178°; C3-C4-O5-C6 -175°; C4-O5-C6-O7 -64°; O5-C6-O7-C8 -69° | 1.9 |
| 3 | C1-C2-C3-C4 4°; C2-C3-C4-O5 -63°; C3-C4-O5-C6 -85°; C4-O5-C6-O7 74°; O5-C6-O7-C8 69° | 2.5 |
| 4 | C1-C2-C3-C4 -123°; C2-C3-C4-O5 -62°; C3-C4-O5-C6 -86°; C4-O5-C6-O7 -70°; O5-C6-O7-C8 -70° | 5.4 |
| 5 | C1-C2-C3-C4 -119°; C2-C3-C4-O5 68°; C3-C4-O5-C6 -167°; C4-O5-C6-O7 67°; O5-C6-O7-C8 64° | 9.3 |